Computed bonds broken and formed (isolated molecules, 298.15 K, bond dissociation enthalpies in kcal/mol, from a machine-learned potential, ±0.6 kcal/mol)

COC(=O)C1CCC([N+](=O)[O-])CC1 + CCl → CC1CCC([N+](=O)[O-])CC1 + COC(=O)Cl; broken C-C in COC(=O)C1CCC([N+](=O)[O-])CC1 92.7, C-Cl in CCl 83.6; formed C-C in CC1CCC([N+](=O)[O-])CC1 89.8, C-Cl in COC(=O)Cl 86.0; ΔH 176.3 - 175.8 = 0.5 kcal/mol